## Computed conformers (isolated molecules, atoms numbered as in the SMILES, hydrogens last, ±0.4 kJ/mol)

### CCc1cncc(C#N)c1OC(F)(F)F

conformer,shape,relative energy (kJ/mol)
1,C1-C2-C3-C4 100°; C7-C10-O11-C12 87°; C10-O11-C12-F13 -179°,0.0
2,C1-C2-C3-C4 68°; C7-C10-O11-C12 -91°; C10-O11-C12-F13 54°,0.8

### O=C(Nc1nccnc1OC[C@H]1CC[C@H](Br)C1)c1cnccn1

conformer,shape,relative energy (kJ/mol)
1,O1-C2-N3-C4 0°; C2-N3-C4-N5 1°; N8-C9-O10-C11 0°; C9-O10-C11-C12 180°; O10-C11-C12-C13 -57°; hydrogen bond N3-H···N23 2.14 Å,0.0
2,O1-C2-N3-C4 0°; C2-N3-C4-N5 4°; N8-C9-O10-C11 -1°; C9-O10-C11-C12 -175°; O10-C11-C12-C13 65°; hydrogen bond N3-H···N23 2.13 Å,5.8
3,O1-C2-N3-C4 -2°; C2-N3-C4-N5 1°; N8-C9-O10-C11 -2°; C9-O10-C11-C12 179°; O10-C11-C12-C13 64°; hydrogen bond N3-H···N23 2.14 Å,5.8
4,O1-C2-N3-C4 0°; C2-N3-C4-N5 0°; N8-C9-O10-C11 -1°; C9-O10-C11-C12 -179°; O10-C11-C12-C13 59°; hydrogen bond N3-H···N23 2.13 Å,9.9

### NCCC[C@H](CN)CC(N)=O

conformer,shape,relative energy (kJ/mol)
1,H12-N1-C2-C3 -170°; N1-C2-C3-C4 -55°; C2-C3-C4-C5 -58°; C3-C4-C5-C6 -73°; C4-C5-C6-N7 173°; hydrogen bond N1-H···O11 2.20 Å,0.0
2,H12-N1-C2-C3 59°; N1-C2-C3-C4 -180°; C2-C3-C4-C5 -175°; C3-C4-C5-C6 -167°; C4-C5-C6-N7 174°; hydrogen bond N10-H···N7 2.20 Å,5.5
3,H12-N1-C2-C3 64°; N1-C2-C3-C4 53°; C2-C3-C4-C5 55°; C3-C4-C5-C6 -172°; C4-C5-C6-N7 -179°; hydrogen bond N10-H···N7 2.13 Å,7.4
4,H12-N1-C2-C3 168°; N1-C2-C3-C4 63°; C2-C3-C4-C5 179°; C3-C4-C5-C6 -168°; C4-C5-C6-N7 174°; hydrogen bond N10-H···N7 2.18 Å,8.1
5,H12-N1-C2-C3 -177°; N1-C2-C3-C4 -179°; C2-C3-C4-C5 -173°; C3-C4-C5-C6 -57°; C4-C5-C6-N7 -60°,10.2

### C#C[C@H](C=C)OC/C=C\C(C)C

conformer,shape,relative energy (kJ/mol)
1,C2-C3-C4-C5 6°; C2-C3-O6-C7 -66°; C3-O6-C7-C8 -68°; O6-C7-C8-C9 113°; C8-C9-C10-C11 -120°,0.0
2,C2-C3-C4-C5 -126°; C2-C3-O6-C7 -65°; C3-O6-C7-C8 -68°; O6-C7-C8-C9 115°; C8-C9-C10-C11 -118°,1.1
3,C2-C3-C4-C5 116°; C2-C3-O6-C7 -64°; C3-O6-C7-C8 -68°; O6-C7-C8-C9 114°; C8-C9-C10-C11 -118°,1.1
4,C2-C3-C4-C5 3°; C2-C3-O6-C7 61°; C3-O6-C7-C8 176°; O6-C7-C8-C9 124°; C8-C9-C10-C11 -126°,6.7
5,C2-C3-C4-C5 -125°; C2-C3-O6-C7 -65°; C3-O6-C7-C8 -173°; O6-C7-C8-C9 -126°; C8-C9-C10-C11 -115°,7.0